Calculated positions (Å), relaxed positions (Å), forces (eV/Å, ±0.009) and work on the way back, half of force times distance (eV), distorted molecules. Atoms in the order of the SMILES, hydrogens last

## NC(=O)[C@H]1C(=O)N[C@@H]1C(=O)O

Positions:
N1 1.014 2.487 0.889
C2 1.060 1.471 -0.067
O3 1.573 1.461 -1.096
C4 0.298 0.226 0.441
C5 -1.093 0.198 0.896
O6 -1.402 1.098 1.913
N7 -1.643 -0.286 0.021
C8 -0.763 -0.733 -0.736
C9 -0.190 -2.091 -0.626
O10 -0.871 -2.898 -0.298
O11 1.106 -2.350 -1.207
H12 0.460 2.554 1.733
H13 1.205 3.327 0.501
H14 1.228 -0.384 1.070
H15 -2.755 -0.693 0.081
H16 -0.310 -0.419 -1.672
H17 1.192 -3.327 -1.326

Relaxed positions:
N1 1.034 2.447 0.795
C2 0.985 1.468 -0.140
O3 1.454 1.554 -1.255
C4 0.299 0.212 0.358
C5 -1.088 0.436 0.989
O6 -1.485 1.033 1.954
N7 -1.693 -0.267 -0.012
C8 -0.457 -0.627 -0.698
C9 -0.166 -2.104 -0.682
O10 -0.916 -2.945 -0.269
O11 1.044 -2.363 -1.199
H12 0.424 2.399 1.595
H13 1.393 3.342 0.511
H14 0.972 -0.357 0.998
H15 -2.611 -0.677 -0.066
H16 -0.354 -0.231 -1.707
H17 1.164 -3.320 -1.170

Forces:
N1 0.076 -2.405 -0.078
C2 -4.404 -0.419 5.986
O3 2.562 0.683 -4.420
C4 3.131 -3.408 0.027
C5 7.570 15.509 19.058
O6 0.124 -4.858 -4.026
N7 -20.155 -6.986 -6.623
C8 13.426 -2.438 -6.357
C9 5.583 5.375 -4.215
O10 -6.024 -8.944 3.970
O11 -1.529 0.410 0.682
H12 -0.321 -1.039 -0.497
H13 1.100 3.181 -1.236
H14 -3.137 1.175 -1.706
H15 3.858 1.774 -0.335
H16 -1.435 1.246 -0.606
H17 -0.426 1.147 0.375

Work:
N1 0.053
C2 -0.053
O3 0.231
C4 0.024
C5 2.751
O6 0.070
N7 0.547
C8 1.804
C9 0.150
O10 0.403
O11 0.047
H12 0.121
H13 0.121
H14 0.479
H15 0.317
H16 0.159
H17 0.039

Sum of the work: 7.263 eV. Energy above the relaxed shape: 7.441 eV

## CC#C/C=C(\O)Cc1ccco1

Positions:
C1 -4.017 2.353 -0.264
C2 -2.759 1.692 -0.134
C3 -1.861 1.049 -0.134
C4 -0.706 0.205 -0.100
C5 -0.207 -0.127 1.202
O6 -0.785 0.630 2.429
C7 0.994 -0.634 1.253
C8 1.879 -1.111 0.322
C9 2.043 -2.334 -0.534
C10 3.072 -2.055 -1.582
C11 3.206 -0.653 -1.568
O12 2.569 -0.234 -0.472
H13 -4.494 2.619 0.647
H14 -3.950 3.316 -0.716
H15 -4.752 1.792 -0.820
H16 0.104 -0.076 -0.906
H17 -1.574 1.105 2.117
H18 1.656 -0.027 2.105
H19 0.887 -1.500 1.966
H20 1.268 -3.245 -0.243
H21 3.046 -2.895 -2.300
H22 3.965 -0.125 -2.064

Relaxed positions:
C1 -4.110 2.430 -0.325
C2 -2.859 1.683 -0.236
C3 -1.824 1.056 -0.201
C4 -0.612 0.321 -0.074
C5 -0.088 0.092 1.142
O6 -0.662 0.542 2.284
C7 1.162 -0.681 1.432
C8 1.905 -1.122 0.228
C9 1.989 -2.305 -0.432
C10 2.861 -2.087 -1.547
C11 3.238 -0.788 -1.476
O12 2.667 -0.182 -0.400
H13 -4.564 2.539 0.658
H14 -3.942 3.426 -0.731
H15 -4.819 1.914 -0.969
H16 -0.114 -0.061 -0.951
H17 -1.462 1.026 2.036
H18 1.804 -0.062 2.061
H19 0.893 -1.555 2.026
H20 1.488 -3.216 -0.158
H21 3.165 -2.798 -2.294
H22 3.880 -0.171 -2.075

Forces:
C1 -0.931 0.654 -0.122
C2 -11.127 7.528 -0.082
C3 12.166 -8.678 -0.862
C4 2.091 -0.800 2.753
C5 -9.436 7.852 -3.571
O6 1.740 -2.694 -2.621
C7 6.864 -2.640 9.634
C8 3.233 -4.575 -9.288
C9 -1.782 0.699 3.459
C10 -4.133 -0.956 0.940
C11 -0.651 -4.581 1.549
O12 0.767 4.131 1.088
H13 -0.191 -0.242 1.216
H14 0.409 0.655 -0.804
H15 0.016 -0.364 -0.276
H16 -2.532 0.707 1.113
H17 0.361 -0.377 -0.342
H18 -1.387 -0.714 -2.018
H19 0.211 -0.094 -0.299
H20 2.784 1.968 -1.211
H21 1.202 1.166 -0.047
H22 0.329 1.355 -0.208

Work:
C1 0.072
C2 0.527
C3 0.224
C4 0.088
C5 0.405
O6 0.416
C7 1.501
C8 0.504
C9 0.235
C10 0.468
C11 0.370
O12 0.184
H13 0.023
H14 0.044
H15 -0.002
H16 0.256
H17 0.049
H18 -0.046
H19 -0.006
H20 0.283
H21 0.128
H22 -0.044

Sum of the work: 5.678 eV. Energy above the relaxed shape: 5.905 eV